Distorted molecules: calculated positions (Å) and forces (eV/Å, ±0.009); atoms in the order of the SMILES, hydrogens last

**COC(=O)CC(=O)O/N=C/C1CC1**

Energy above the relaxed shape: 1.15 eV

24
positions, forces
C -2.48 -1.21 -1.69 0.01 -0.01 -0.03
O -2.38 -0.89 -0.30 0.01 0.02 0.00
C -2.39 0.43 -0.04 0.01 -0.05 0.01
O -2.52 1.28 -0.87 0.01 0.01 -0.01
C -2.31 0.68 1.45 0.05 -0.05 -0.02
C -1.59 -0.39 2.23 0.20 0.39 -0.51
O -2.08 -1.04 3.11 0.10 -0.02 -0.01
O -0.27 -0.61 1.94 1.20 -0.26 -0.21
N 0.35 0.16 0.84 -16.56 3.80 3.06
C 1.42 -0.08 0.64 14.04 -3.86 -1.95
C 2.13 0.62 -0.43 0.58 0.11 -0.38
C 3.60 0.90 -0.23 -0.04 0.03 0.01
C 3.18 -0.15 -1.20 -0.06 0.01 0.00
H -1.63 -0.79 -2.23 -0.01 -0.01 0.01
H -3.40 -0.81 -2.11 0.00 0.00 0.00
H -2.47 -2.29 -1.74 0.00 0.02 0.00
H -1.83 1.64 1.58 0.03 0.02 0.01
H -3.32 0.72 1.85 0.00 0.03 -0.02
H 1.94 -0.84 1.23 0.42 -0.15 -0.02
H 1.55 1.34 -0.97 -0.01 -0.03 0.04
H 3.97 1.84 -0.62 0.01 -0.01 0.01
H 4.05 0.59 0.70 0.00 0.00 -0.01
H 3.26 0.06 -2.25 0.01 -0.01 -0.01
H 3.34 -1.18 -0.92 0.01 0.00 0.00

**CC#CCC(=O)OCc1ccccc1**

Energy above the relaxed shape: 5.51 eV

26
positions, forces
C -0.36 5.42 1.08 -2.82 6.55 -0.62
C -0.46 4.11 1.34 0.69 -12.05 3.28
C -0.41 2.86 1.74 -1.15 7.19 -1.97
C -0.56 1.46 2.03 10.72 2.27 -12.10
C -0.91 0.58 0.66 -1.77 0.17 1.65
O -1.25 0.96 -0.44 1.03 -0.12 1.22
O -1.07 -0.73 1.08 1.10 2.64 2.37
C -1.48 -1.64 0.17 1.79 -3.81 0.04
C -0.31 -2.22 -0.53 3.80 0.39 -4.36
C 0.50 -3.38 -0.16 -6.64 5.22 2.34
C 1.52 -3.74 -0.81 8.12 -5.44 -0.59
C 2.07 -3.24 -1.95 -1.69 4.32 -2.79
C 1.41 -2.10 -2.49 -2.84 0.55 2.73
C 0.18 -1.53 -1.73 0.56 -2.28 -0.95
H -1.46 5.86 1.43 2.36 -0.62 -1.19
H 0.29 6.03 1.75 0.17 -0.59 -0.57
H -0.23 5.70 -0.01 -0.02 -0.32 1.41
H 0.64 1.10 2.25 -3.08 0.61 -0.52
H -1.00 1.12 2.72 -6.81 -4.25 9.74
H -1.92 -2.56 0.63 -0.68 1.28 0.21
H -1.96 -1.16 -0.57 -2.66 1.09 -2.01
H 0.23 -3.61 0.82 -0.01 -1.66 1.63
H 2.27 -4.52 -0.35 -1.90 1.06 -0.48
H 2.97 -3.44 -2.49 0.39 -1.07 0.45
H 1.73 -1.57 -3.38 0.05 -0.17 0.10
H -0.46 -0.73 -2.24 1.30 -0.95 0.99

**CP(C)CC(=O)SCCN**

Energy above the relaxed shape: 11.23 eV

24
positions, forces
C -1.69 0.78 1.80 31.14 -9.87 -10.26
P -0.33 2.01 1.91 -2.55 3.79 -1.63
C -0.87 2.83 0.15 4.21 0.35 1.51
C 1.32 1.46 1.46 -3.30 -8.59 0.26
C 1.34 0.40 0.18 -1.79 10.72 -2.78
O 1.07 0.84 -0.97 1.17 -0.98 2.09
S 1.39 -1.05 0.64 1.35 -8.12 3.48
C 1.26 -1.87 -0.91 -1.79 -7.10 4.24
C -0.12 -2.00 -1.24 -7.22 -3.00 -2.48
N -0.44 -2.51 -2.73 -1.92 -7.06 7.22
H -1.01 0.02 2.64 -2.38 1.44 -1.67
H -1.30 0.20 0.93 -2.39 0.36 0.27
H -2.37 0.95 2.15 -25.14 6.02 11.74
H -0.12 3.76 0.07 -1.55 -2.23 -0.55
H -0.80 2.02 -0.63 0.08 1.25 0.61
H -1.81 3.23 0.30 -1.86 0.52 0.17
H 1.88 2.21 1.26 3.74 5.55 -1.59
H 1.71 0.95 2.37 0.00 0.16 -0.54
H 1.62 -1.32 -1.59 3.59 3.88 -4.94
H 1.57 -3.03 -0.95 0.50 2.73 0.51
H -0.75 -1.14 -1.32 0.28 1.35 0.63
H -0.93 -2.76 -0.60 2.94 1.88 -1.24
H 0.06 -2.03 -3.35 3.59 1.96 -3.51
H -0.10 -3.88 -2.54 -0.67 4.98 -1.55

**C[Si](C)(C)N1C=CNC=C1**

Energy above the relaxed shape: 0.92 eV

24
positions, forces
C 1.92 -0.75 -1.52 -2.50 -2.26 -0.55
Si 0.90 -0.76 0.04 0.91 -0.69 0.97
C 2.03 -0.27 1.49 -2.13 2.61 -0.87
C 0.19 -2.43 0.44 2.89 -0.65 1.94
N -0.39 0.35 -0.02 -2.16 -0.02 0.19
C -0.20 1.71 -0.33 -2.35 -2.33 0.05
C -1.22 2.45 -0.67 -1.20 3.63 -0.33
N -2.56 2.05 -0.80 -0.24 -1.70 0.21
C -2.82 0.84 -0.08 3.64 -0.30 -0.03
C -1.79 0.04 0.31 0.85 1.81 -1.61
H 1.28 -1.22 -2.36 0.80 0.83 1.03
H 2.13 0.24 -1.77 0.80 1.59 -0.67
H 2.76 -1.40 -1.41 0.81 -0.02 0.07
H 2.84 -0.88 1.58 2.27 -1.83 0.31
H 1.46 -0.26 2.43 0.22 0.13 -0.27
H 2.44 0.77 1.28 -0.49 -0.92 0.41
H -0.49 -2.79 -0.25 -1.45 -0.86 -1.47
H 1.04 -3.20 0.58 -1.10 1.17 -0.65
H -0.24 -2.46 1.44 -0.39 0.29 0.04
H 0.71 2.12 -0.26 3.16 1.20 0.32
H -1.11 3.56 -0.78 0.18 -1.23 -0.09
H -3.22 2.74 -0.51 -0.21 0.79 -0.01
H -3.78 0.61 0.21 -2.02 -0.32 0.37
H -1.94 -0.89 0.78 -0.27 -0.93 0.64

**CC(=O)O[C@@H]1N[C@H]1C**

Energy above the relaxed shape: 0.24 eV

17
positions, forces
C 0.23 2.23 -2.10 -0.57 0.90 -0.72
C 0.53 1.01 -1.32 1.18 -0.54 -0.28
O 1.63 0.55 -1.13 0.04 0.20 0.07
O -0.57 0.42 -0.90 -1.06 -0.65 0.65
C -0.37 -0.77 -0.15 0.11 -0.49 -2.08
N -1.52 -1.24 0.60 0.04 0.94 0.05
C -0.29 -0.67 1.26 0.30 -0.67 2.24
C 0.51 -1.67 2.12 -2.51 -0.41 0.24
H 1.14 2.66 -2.54 -0.35 -0.15 0.34
H -0.48 1.98 -2.92 0.41 0.08 0.46
H -0.29 2.95 -1.45 0.31 -0.15 -0.30
H 0.17 -1.53 -0.71 -0.09 0.32 0.13
H -2.22 -0.50 0.55 0.17 -0.38 0.04
H -0.39 0.34 1.65 -0.01 -0.29 0.01
H -0.04 -1.81 3.13 1.00 0.31 -1.39
H 0.51 -2.68 1.64 0.12 0.84 0.25
H 1.49 -1.30 2.26 0.91 0.15 0.30

**C=CC/C=C/c1cccc(NC(C)=O)c1**

Energy above the relaxed shape: 3.04 eV

30
positions, forces
C 3.34 0.70 4.11 -1.77 -1.05 -1.05
C 2.53 -0.25 3.50 1.64 1.25 1.53
C 1.00 -0.26 3.48 3.81 -2.03 4.79
C 0.52 -0.24 2.22 -3.84 -0.74 -7.43
C -0.24 -1.22 1.63 1.54 2.58 0.11
C -0.80 -1.26 0.26 2.19 2.71 2.77
C -1.51 -2.33 -0.04 -4.23 -3.87 -4.51
C -2.15 -2.40 -1.44 2.01 1.14 3.80
C -1.94 -1.29 -2.27 -2.30 -5.05 -1.74
C -1.11 -0.32 -1.89 1.04 4.63 0.23
N -1.01 0.78 -2.82 -1.31 -0.30 -3.96
C -0.33 1.97 -2.91 0.86 -2.81 9.49
C -0.33 2.81 -4.01 -6.23 1.39 -0.82
O 0.24 2.27 -1.79 -0.38 0.48 -3.17
C -0.63 -0.18 -0.61 1.17 1.11 -0.77
H 4.44 0.60 4.07 -0.90 0.21 0.17
H 2.84 1.57 4.56 0.71 -0.37 -0.15
H 3.06 -1.10 3.10 -0.33 -0.17 -0.35
H 0.65 -1.10 4.07 0.11 -0.61 -0.28
H 0.66 0.50 4.07 -0.75 2.68 1.34
H 0.70 0.65 1.60 0.21 -0.15 0.24
H -0.44 -2.04 2.24 -0.45 -1.58 0.90
H -1.77 -3.19 0.63 0.67 1.10 -0.52
H -2.71 -3.28 -1.67 -0.23 0.07 -0.39
H -2.37 -1.46 -3.30 0.57 0.92 0.93
H -1.54 0.61 -3.70 0.62 -0.18 1.25
H -0.45 3.82 -3.71 0.23 0.76 0.31
H 0.49 2.65 -4.48 5.18 -0.55 -3.38
H -1.21 2.59 -4.67 0.87 0.13 0.30
H -0.07 0.79 -0.46 -0.71 -1.69 0.34

**C#CCC(=O)C[C@@H](O)c1ccc(F)cc1**

Energy above the relaxed shape: 1.36 eV

26
positions, forces
C -2.99 -3.23 -0.27 -0.81 5.56 -0.82
C -3.18 -1.99 -0.47 0.32 -4.62 0.08
C -3.51 -0.61 -0.85 1.14 0.20 1.48
C -2.23 0.18 -1.30 -0.58 -2.56 4.61
O -2.25 0.79 -2.28 0.29 2.26 -3.48
C -1.03 0.09 -0.34 -0.85 -0.47 1.61
C 0.16 0.82 -0.87 0.50 -1.03 -2.37
O -0.11 2.19 -1.06 2.42 -0.37 2.24
C 1.33 0.69 0.03 0.97 -3.46 -0.72
C 2.07 -0.58 0.10 0.31 3.14 1.73
C 3.12 -0.76 0.98 -0.32 0.57 0.47
C 3.46 0.32 1.85 0.77 -1.28 0.03
F 4.48 0.12 2.74 -0.74 0.10 -0.72
C 2.81 1.50 1.83 -2.93 -2.46 -4.16
C 1.69 1.65 0.84 2.69 2.69 4.17
H -2.78 -4.23 -0.07 0.15 -0.74 0.19
H -4.20 -0.53 -1.67 -0.44 -0.19 -0.11
H -3.92 -0.14 0.09 0.23 -0.06 -1.06
H -0.84 -0.99 -0.09 0.01 0.97 -0.56
H -1.24 0.52 0.71 -0.26 -0.36 -1.47
H 0.43 0.29 -1.87 -0.33 1.04 1.27
H -0.78 2.25 -1.67 -2.47 0.21 -2.32
H 1.76 -1.34 -0.49 -0.74 -2.25 -1.78
H 3.64 -1.72 1.08 -0.18 0.49 -0.14
H 3.07 2.28 2.40 0.92 2.83 2.23
H 1.19 2.61 0.91 -0.07 -0.22 -0.41